## Electron affinities of radicals, computed (isolated molecules, 298.15 K, ±0.5 kcal/mol)

radical: anion; electron affinity (kcal/mol)
COC(C[NH])CCF: COC(C[NH-])CCF; 24.9
COC(CN)CC[O]: COC(CN)CC[O-]; 52.6
COC(C[O])CCCN: COC(C[O-])CCCN; 47.5
COC(C[O])CCc1ccccc1: COC(C[O-])CCc1ccccc1; 51.4
COC[C](CCCc1ccccc1)C(=O)OC: COC[C-](CCCc1ccccc1)C(=O)OC; 42.7